## Enthalpies of isomers, calculated (gas phase, 298.15 K)

### C12H17N5S (±0.03 eV)

| isomer | relative enthalpy (eV) |
| --- | --- |
| CC(C)(C)[C@H](N)CSc1cnc2cncnc2n1 | 0.000 |
| CN(C)c1ccc(Cc2nc(CNN)cs2)cn1 | 1.316 |
| C[C@@H](C[C@@H](C)c1cncnn1)c1sccc1NN | 2.189 |

### C10H19FN2O (±0.03 eV)

| isomer | relative enthalpy (eV) |
| --- | --- |
| C[C@]12CCNC[C@@]1([C@@H](F)CO)CCN2 | 0.000 |
| CO[C@H]1CC[C@H]2NCCCN[C@@]2(F)C1 | 0.105 |
| CN(C)[C@H]1C[C@@H]2[C@H](N1)[C@H](CO)C[C@H]2F | 0.202 |

### C6H7NO2 (±0.008 eV)

| isomer | relative enthalpy (eV) |
| --- | --- |
| C=C/C=C(\N)C(=O)C=O | 0.000 |
| C=C/C=C(/N)C(=O)C=O | 0.217 |

### C7H7NO2S (±0.009 eV)

| isomer | relative enthalpy (eV) |
| --- | --- |
| C#CC[C@H]1C(=O)NC(=O)[C@@H]1S | 0.000 |
| C#CC[C@H]1C(=O)NC(=O)[C@H]1S | 0.067 |

### C14H18O2 (±0.011 eV)

| isomer | relative enthalpy (eV) |
| --- | --- |
| c1ccc(O[C@@H]2CC[C@H]([C@H]3CO3)CC2)cc1 | 0.000 |
| c1ccc(O[C@@H]2CC[C@@H]([C@H]3CO3)CC2)cc1 | 0.004 |

### C6H11BO5S (±0.01 eV)

| isomer | relative enthalpy (eV) |
| --- | --- |
| C=C[C@H](OC(=O)C[S@@](C)=O)B(O)O | 0.000 |
| C=C[C@H](OC(=O)C[S@](C)=O)B(O)O | 0.161 |

### C11H23N3O4S2 (±0.013 eV)

| isomer | relative enthalpy (eV) |
| --- | --- |
| CCS(=O)(=O)[C@H]1CCN[C@H]2[C@H](NC)[C@H](S(C)(=O)=O)N[C@H]21 | 0.000 |
| CCS(=O)(=O)[C@H]1CCN[C@H]2[C@@H](NC)[C@@H](S(C)(=O)=O)N[C@H]21 | 0.044 |
| CCS(=O)(=O)[C@H]1CCN[C@H]2[C@H](NC)[C@@H](S(C)(=O)=O)N[C@@H]21 | 0.057 |
| CCS(=O)(=O)[C@H]1CCN[C@@H]2[C@H](NC)[C@@H](S(C)(=O)=O)N[C@H]21 | 0.310 |

### C12H12N4O2S2 (±0.04 eV)

| isomer | relative enthalpy (eV) |
| --- | --- |
| COC(=O)[C@H]1SC[C@H]1CSc1ncc2cncnc2n1 | 0.000 |
| N#CC#Cc1cnc(S(=O)(=O)[C@H]2CCSC2)nc1CN | 2.250 |
| C#C[C@]1(N(COC)c2ncns2)SC[C@H](C=O)[C@@H]1C#N | 2.781 |